## Calculated geometry (isolated molecules, Å, at the energy minimum)

### CO[C@H]1CC[C@@H]1c1ccc(C#N)cc1, C12H13NO

Rotational constants (GHz): 1.734, 0.328, 0.283

27
C12H13NO
H 1.0466 -0.6992 -2.4821
H -0.7360 1.6723 0.5988
H -1.4359 -3.0168 0.9487
H 0.1893 -3.1601 1.6679
H -0.2117 -2.8952 -1.2325
H 0.3246 3.7026 -0.3516
H -1.5894 -1.8844 3.4707
H -2.5092 -0.3870 3.7272
H 1.1857 -2.1687 -0.4140
H -0.7313 -0.3501 3.7387
C 0.0823 0.3512 -0.8786
H -1.6068 -0.9320 -0.6170
C 1.2723 2.6363 -1.9555
C -0.5515 -1.0565 1.2274
C -0.4398 -2.5786 0.9995
C -0.1145 1.6002 -0.2840
O -1.6641 -0.5352 1.8962
C -0.5653 -0.8627 -0.2928
N 2.3791 4.7561 -2.9566
C 0.4749 2.7376 -0.8131
C 1.8845 3.8093 -2.5086
C 0.8830 0.2632 -2.0164
C 0.0996 -2.2540 -0.4128
H 0.3769 -0.6600 1.6592
C -1.6134 -0.8080 3.2812
C 1.4755 1.3951 -2.5588
H 2.0947 1.3247 -3.4411

### CCc1nnc(/N=C/N2CCC[C@]3(C#N)OCN[C@@H]23)n1CC, C14H21N7O

Rotational constants (GHz): 0.606, 0.163, 0.149

43
C14H21N7O
H 0.0984 -1.7122 4.7564
N -0.7336 1.6755 2.3293
N -0.7285 1.2542 3.6468
H -0.9545 1.2054 -3.5779
H -0.2226 3.3347 -3.1066
C 1.5730 1.2670 -3.9708
H -1.6049 -1.2842 -4.2681
H -2.0075 -2.1233 6.0246
H -0.8103 -2.3621 -3.0839
H 2.5354 0.9224 -4.3446
H -0.8169 -2.5514 2.6027
H 2.4536 2.1667 -2.2170
N -0.2871 1.7768 -1.7338
H 1.6512 -1.5399 1.0893
H 0.9576 1.5505 -4.8263
N -1.2607 -0.4398 -2.3727
H -0.7973 -1.9826 0.9384
H -2.7481 -0.7051 5.2732
C 1.7491 2.4470 -3.0024
C -0.4929 0.7351 -2.7010
C -0.8950 -1.3406 -3.4456
O 0.3892 -0.9097 -4.0105
C -0.6395 -0.9136 4.8554
H 1.3106 -3.2236 1.4918
H -0.3300 -0.2890 5.6911
H 0.0055 2.5091 0.1655
H 2.1789 3.2959 -3.5336
C 1.1665 -2.1924 1.8125
H 0.6202 3.6414 -1.5884
C -0.6151 0.6022 1.5872
C -0.3163 -1.8780 1.9089
N -0.5594 -0.5197 2.3601
C 0.8361 0.1653 -3.2283
N 2.3479 -0.7466 -1.2652
H -0.9710 -0.7732 -1.4589
C -0.2641 1.6110 -0.3887
H 1.6495 -2.0630 2.7803
N -0.5673 0.5120 0.2056
C -0.6196 -0.0500 3.6445
C -2.0228 -1.5036 5.1295
C 0.4318 2.8907 -2.3524
C 1.6757 -0.3400 -2.1141
H -2.3649 -2.1196 4.2979

### CCc1nnc(/N=C\N2CCC[C@]3(C#N)OCN[C@H]23)n1CC, C14H21N7O

Rotational constants (GHz): 0.517, 0.195, 0.191

43
C14H21N7O
H 0.6447 -3.3051 -2.6002
O 1.8011 1.2340 -2.9344
N 2.3171 0.0612 -1.0835
H 0.0414 2.8140 3.5912
H -0.4770 -1.0229 -3.8004
C 0.5247 -0.5905 -3.8268
H -1.6113 2.4297 3.1401
C -2.3570 -0.1731 2.0740
H 2.5600 -1.1779 -3.5681
H -1.3507 2.3294 5.6184
C 1.5868 -1.6595 -3.6386
H -2.7621 0.2785 2.9773
H -4.0198 0.3792 0.8205
C 1.3148 -2.4738 -2.3757
H 2.4776 0.0533 -0.0772
C 0.6621 0.4278 -2.7021
H -1.6923 0.7109 5.0079
H -2.5428 0.0022 -0.0685
N 1.2045 -0.3517 1.6050
H -0.0447 1.1520 5.4430
H 0.2517 0.1915 -0.5826
C 0.9222 -0.2517 -1.3176
C -0.6990 2.0168 3.5754
N -0.9111 -0.0430 2.1262
H -0.2773 -3.3314 -0.6620
H 2.0288 2.1780 -1.1092
C -2.9354 0.4777 0.8291
C -0.9655 1.5227 4.9971
C 2.4810 1.3634 -1.6917
N 0.6543 -1.6640 -1.3468
N 1.1069 0.7764 2.4044
C -0.0212 -2.3170 -0.3658
H 0.6424 -0.0652 -4.7732
N -0.4350 -1.9571 0.7980
H -2.6843 1.5367 0.7873
C -0.0168 -0.8111 1.4392
N -1.5121 1.9037 -2.5066
C -0.5470 1.2740 -2.6092
H -2.5821 -1.2377 2.0941
H 3.5222 1.5894 -1.9019
H 2.2470 -2.8849 -1.9869
H 1.6106 -2.3318 -4.4944
C -0.1572 0.9471 2.6955